## Computed vibrations (gas phase, harmonic)

### CC(C)(C)[C@@H]1CCC[C@@H]2CCCCC[C@@]2(N)C1, C16H31N

Frequencies (harmonic, cm-1): 44, 61, 104, 115, 147, 192, 206, 222, 229, 243, 251, 265, 283, 288, 303, 322, 340, 346, 356, 377, 391, 398, 428, 431, 449, 466, 501, 516, 526, 573, 582, 708, 762, 800, 815, 835, 849, 860, 868, 891, 908, 940, 944, 949, 951, 959, 964, 984, 988, 999, 1028, 1040, 1047, 1068, 1078, 1093, 1099, 1120, 1129, 1136, 1139, 1163, 1195, 1198, 1222, 1246, 1250, 1252, 1262, 1267, 1280, 1289, 1310, 1322, 1334, 1339, 1344, 1363, 1373, 1383, 1387, 1390, 1398, 1399, 1401, 1403, 1404, 1406, 1414, 1420, 1430, 1478, 1479, 1483, 1487, 1490, 1490, 1492, 1493, 1496, 1502, 1504, 1512, 1512, 1518, 1526, 1650, 2975, 3001, 3002, 3009, 3011, 3014, 3015, 3020, 3022, 3024, 3026, 3029, 3032, 3046, 3053, 3059, 3060, 3066, 3068, 3070, 3079, 3083, 3092, 3096, 3100, 3103, 3112, 3114, 3119, 3461, 3545
Zero-point energy: 283.6 kcal/mol
Entropy at 298.15 K (vibrations below 60 cm^-1 counted as 60): 542.0 J/(mol K)
Rotational constants (GHz): 0.762, 0.307, 0.268

### CC(C)(C)[C@@H]1CCC[C@H]2CCCCC[C@@]2(N)C1, C16H31N

Frequencies (harmonic, cm-1): 42, 68, 81, 113, 138, 175, 194, 215, 228, 249, 253, 266, 271, 280, 296, 315, 322, 337, 355, 373, 378, 400, 425, 440, 459, 471, 504, 508, 530, 571, 643, 682, 755, 779, 791, 812, 836, 861, 882, 898, 907, 926, 942, 946, 949, 958, 961, 978, 979, 1013, 1036, 1039, 1043, 1063, 1080, 1100, 1107, 1117, 1125, 1147, 1155, 1170, 1180, 1208, 1233, 1240, 1243, 1253, 1261, 1267, 1275, 1290, 1296, 1322, 1326, 1331, 1355, 1365, 1370, 1376, 1387, 1392, 1395, 1397, 1401, 1402, 1408, 1410, 1417, 1421, 1430, 1476, 1480, 1485, 1488, 1490, 1490, 1492, 1498, 1501, 1510, 1512, 1513, 1515, 1518, 1525, 1649, 2964, 3003, 3008, 3016, 3020, 3021, 3023, 3023, 3026, 3030, 3034, 3036, 3036, 3038, 3057, 3059, 3063, 3066, 3074, 3076, 3082, 3091, 3093, 3098, 3102, 3102, 3109, 3113, 3116, 3468, 3555
Zero-point energy: 283.5 kcal/mol
Entropy at 298.15 K (vibrations below 60 cm^-1 counted as 60): 546.0 J/(mol K)
Rotational constants (GHz): 0.785, 0.310, 0.282